Calculated effects of one substituent (gas phase, 298.15 K, ±0.5 kcal/mol)

Bond dissociation enthalpy

| substituent | molecule | product | bond dissociation enthalpy (kcal/mol) |
| --- | --- | --- | --- |
| carbamoyl | N#Cc1cccc(C(N)=O)c1 | N#Cc1cc[c]c(C(N)=O)c1 + [H] | 111.7 |
| tert-butyl | CC(C)(C)c1cccc(C#N)c1 | CC(C)(C)c1[c]ccc(C#N)c1 + [H] | 111.7 |
| cyclopropyl | N#Cc1cccc(C2CC2)c1 | N#Cc1cc[c]c(C2CC2)c1 + [H] | 112.5 |
| acetyl | CC(=O)c1cccc(C#N)c1 | CC(=O)c1[c]ccc(C#N)c1 + [H] | 112.6 |
| methylthio | CSc1cccc(C#N)c1 | CSc1[c]ccc(C#N)c1 + [H] | 112.9 |
| aminomethyl | N#Cc1cccc(CN)c1 | N#Cc1cc[c]c(CN)c1 + [H] | 112.9 |
| ethyl | CCc1cccc(C#N)c1 | CCc1[c]ccc(C#N)c1 + [H] | 112.9 |
| methyl | Cc1cccc(C#N)c1 | Cc1[c]ccc(C#N)c1 + [H] | 112.9 |
| phenyl | N#Cc1cccc(-c2ccccc2)c1 | N#Cc1cc[c]c(-c2ccccc2)c1 + [H] | 113.0 |
| hydroxymethyl | N#Cc1cccc(CO)c1 | N#Cc1cc[c]c(CO)c1 + [H] | 113.0 |
| benzyl | N#Cc1cccc(Cc2ccccc2)c1 | N#Cc1cc[c]c(Cc2ccccc2)c1 + [H] | 113.1 |
| methoxy | COc1cccc(C#N)c1 | COc1[c]ccc(C#N)c1 + [H] | 113.3 |
| mercapto | N#Cc1cccc(S)c1 | N#Cc1cc[c]c(S)c1 + [H] | 113.3 |
| amino | N#Cc1cccc(N)c1 | N#Cc1cc[c]c(N)c1 + [H] | 113.6 |
| acetamido | CC(=O)Nc1cccc(C#N)c1 | CC(=O)Nc1[c]ccc(C#N)c1 + [H] | 113.6 |
| acetoxy | CC(=O)Oc1cccc(C#N)c1 | CC(=O)Oc1[c]ccc(C#N)c1 + [H] | 113.7 |
| hydroxy | N#Cc1cccc(O)c1 | N#Cc1cc[c]c(O)c1 + [H] | 113.8 |
| carboxy | N#Cc1cccc(C(=O)O)c1 | N#Cc1cc[c]c(C(=O)O)c1 + [H] | 114.5 |
| trifluoromethyl | N#Cc1cccc(C(F)(F)F)c1 | N#Cc1cc[c]c(C(F)(F)F)c1 + [H] | 114.6 |
| fluoro | N#Cc1cccc(F)c1 | N#Cc1cc[c]c(F)c1 + [H] | 115.7 |

Proton affinity

| substituent | molecule | product | proton affinity (kcal/mol) |
| --- | --- | --- | --- |
| cyano | CC(C)c1cc(C#N)no1 | CC(C)c1cc(C#N)[nH+]o1 | 196.0 |
| methylsulfonyl | CC(C)c1cc(S(C)(=O)=O)no1 | CC(C)c1cc(S(C)(=O)=O)[nH+]o1 | 203.0 |
| formyl | CC(C)c1cc(C=O)no1 | CC(C)c1cc(C=O)[nH+]o1 | 203.4 |
| chloro | CC(C)c1cc(Cl)no1 | CC(C)c1cc(Cl)[nH+]o1 | 206.1 |
| bromo | CC(C)c1cc(Br)no1 | CC(C)c1cc(Br)[nH+]o1 | 207.2 |
| carbamoyl | CC(C)c1cc(C(N)=O)no1 | CC(C)c1cc(C(N)=O)[nH+]o1 | 207.6 |
| H | CC(C)c1ccno1 | CC(C)c1cc[nH+]o1 | 210.0 |
| ethynyl | C#Cc1cc(C(C)C)on1 | C#Cc1cc(C(C)C)o[nH+]1 | 210.7 |
| methoxycarbonyl | COC(=O)c1cc(C(C)C)on1 | COC(=O)c1cc(C(C)C)o[nH+]1 | 210.8 |
| mercapto | CC(C)c1cc(S)no1 | CC(C)c1cc(S)[nH+]o1 | 211.0 |
| hydroxy | CC(C)c1cc(O)no1 | CC(C)c1cc(O)[nH+]o1 | 211.1 |
| methoxy | COc1cc(C(C)C)on1 | COc1cc(C(C)C)o[nH+]1 | 215.2 |
| ethyl | CCc1cc(C(C)C)on1 | CCc1cc(C(C)C)o[nH+]1 | 216.7 |
| acetoxy | CC(=O)Oc1cc(C(C)C)on1 | CC(=O)Oc1cc(C(C)C)o[nH+]1 | 217.4 |
| phenyl | CC(C)c1cc(-c2ccccc2)no1 | CC(C)c1cc(-c2ccccc2)[nH+]o1 | 218.2 |
| cyclopropyl | CC(C)c1cc(C2CC2)no1 | CC(C)c1cc(C2CC2)[nH+]o1 | 218.9 |
| tert-butyl | CC(C)c1cc(C(C)(C)C)no1 | CC(C)c1cc(C(C)(C)C)[nH+]o1 | 219.2 |
| benzyl | CC(C)c1cc(Cc2ccccc2)no1 | CC(C)c1cc(Cc2ccccc2)[nH+]o1 | 220.1 |
| acetamido | CC(=O)Nc1cc(C(C)C)on1 | CC(=O)Nc1cc(C(C)C)o[nH+]1 | 221.1 |
| dimethylamino | CC(C)c1cc(N(C)C)no1 | CC(C)c1cc(N(C)C)[nH+]o1 | 226.0 |